Computed bond strengths (isolated molecules, 298.15 K, ±3 kJ/mol)

CC(=O)c1ccc(Cc2ccccc2)cc1

bond	radicals formed	bond dissociation enthalpy (kJ/mol)
C-H	CC(=O)c1ccc(Cc2cc[c]cc2)cc1 + [H]	472.5
C-H	CC(=O)c1c[c]c(Cc2ccccc2)cc1 + [H]	471.3
C-H	CC(=O)c1ccc(Cc2[c]cccc2)cc1 + [H]	471.1
C-H	CC(=O)c1ccc(Cc2c[c]ccc2)cc1 + [H]	471.0
C-H	CC(=O)c1[c]cc(Cc2ccccc2)cc1 + [H]	466.8
C-C	C[C]=O + [c]1ccc(Cc2ccccc2)cc1	411.7
C-H	[CH2]C(=O)c1ccc(Cc2ccccc2)cc1 + [H]	404.6
C-C	CC(=O)c1cc[c]cc1 + [CH2]c1ccccc1	381.0
C-C	[CH2]c1ccc(C(C)=O)cc1 + [c]1ccccc1	375.3
C-C	[CH3] + O=[C]c1ccc(Cc2ccccc2)cc1	354.6
C-H	CC(=O)c1ccc([CH]c2ccccc2)cc1 + [H]	344.9

COC1SCC(Oc2nccs2)S1

bond	radicals formed	bond dissociation enthalpy (kJ/mol)
C-H	COC1SCC(Oc2nc[c]s2)S1 + [H]	497.1
C-H	COC1SCC(Oc2n[c]cs2)S1 + [H]	479.7
C-O	COC1SCC([O])S1 + [c]1nccs1	424.0
C-H	[CH2]OC1SCC(Oc2nccs2)S1 + [H]	412.1
C-H	COC1SC[C](Oc2nccs2)S1 + [H]	399.5
C-H	CO[C]1SCC(Oc2nccs2)S1 + [H]	383.0
C-H	COC1S[CH]C(Oc2nccs2)S1 + [H]	382.6
C-O	[CH3] + [O]C1SCC(Oc2nccs2)S1	347.5
C-O	C[O] + [CH]1SCC(Oc2nccs2)S1	318.5
C-O	COC1S[CH]CS1 + [O]c1nccs1	223.3

c1ccc(Cc2cocc2-c2ccccc2)cc1

bond	radicals formed	bond dissociation enthalpy (kJ/mol)
C-C	[c]1cocc1Cc1ccccc1 + [c]1ccccc1	523.6
C-H	[c]1occ(Cc2ccccc2)c1-c1ccccc1 + [H]	500.6
C-H	[c]1occ(-c2ccccc2)c1Cc1ccccc1 + [H]	500.1
C-H	[c]1ccccc1Cc1cocc1-c1ccccc1 + [H]	472.4
C-H	[c]1ccc(Cc2cocc2-c2ccccc2)cc1 + [H]	472.3
C-H	[c]1ccc(-c2cocc2Cc2ccccc2)cc1 + [H]	471.8
C-H	[c]1ccccc1-c1cocc1Cc1ccccc1 + [H]	471.2
C-H	[c]1cccc(-c2cocc2Cc2ccccc2)c1 + [H]	470.7
C-H	[c]1cccc(Cc2cocc2-c2ccccc2)c1 + [H]	470.1
C-C	[CH2]c1ccccc1 + [c]1cocc1-c1ccccc1	410.1
C-C	[c]1ccccc1 + [CH2]c1cocc1-c1ccccc1	385.2
C-H	[CH](c1ccccc1)c1cocc1-c1ccccc1 + [H]	344.8